# Computed geometry (gas phase, Å, at the energy minimum)

27
C10H13ClO3
C -2.59 2.54 -1.10
C -1.63 0.98 0.58
H 3.08 -0.44 -2.88
H 1.18 -1.68 2.78
Cl -1.92 1.71 -2.53
H -3.55 2.08 -0.89
O -0.41 0.64 1.00
H -2.04 3.02 0.90
H 0.45 -0.10 -2.15
H -0.11 -2.70 0.74
H -2.73 3.58 -1.38
H -1.08 -1.60 -0.25
H -0.66 2.74 -0.16
C -0.25 -0.71 1.51
H 0.86 0.01 3.20
O -2.59 0.25 0.61
C -0.16 -1.68 0.33
O 2.17 -2.09 -0.22
C 2.57 -0.88 -2.05
H 4.08 -2.15 -1.01
C -1.66 2.40 0.08
C 0.99 -0.68 2.37
C 1.00 -1.46 -0.56
H 1.86 -0.38 1.79
C 1.19 -0.70 -1.67
H -1.13 -0.95 2.09
C 3.10 -1.73 -1.14
SMILES: C[C@H](Cc1ccco1)OC(=O)CCCl

26
C9H11NO5
O -0.35 -1.40 2.75
O -1.90 1.64 -1.21
C 0.43 1.64 -0.57
H 3.04 0.73 -0.73
H -3.86 1.19 1.36
H 0.32 -0.09 -1.87
C 0.97 0.31 -1.08
C -1.00 1.57 -0.19
H -1.18 1.26 1.95
H -3.97 1.54 -1.34
C 0.54 -2.70 1.06
C -3.14 1.49 -0.66
H 1.32 -3.46 1.08
H -0.44 -3.15 1.07
O 0.63 -2.39 -1.29
C 0.69 -1.88 -0.21
O 1.80 -1.71 2.73
C -1.65 1.37 0.99
N 0.68 -1.87 2.29
H 1.02 1.94 0.29
H 0.57 2.39 -1.35
H 2.74 -0.60 -1.88
O 0.88 -0.59 0.05
H 2.49 1.08 -2.38
C -3.04 1.33 0.68
C 2.40 0.38 -1.54
SMILES: C[C@H](Cc1ccco1)OC(=O)C[N+](=O)[O-]

30
C11H14O4S
C 1.55 -3.71 0.25
H -1.71 2.94 2.23
H 1.38 2.75 -1.26
C 2.63 -1.71 -0.77
H -0.25 0.89 -1.39
H 1.89 -3.45 -1.82
O 1.23 -5.01 0.10
C 1.34 -0.95 -0.91
C 2.39 -3.21 -0.89
C -4.20 2.28 0.11
H -0.11 0.97 1.65
C 0.27 1.11 -0.46
C 0.74 2.54 -0.41
H -0.12 3.21 -0.44
H 3.09 -1.45 0.18
O 1.20 -3.06 1.20
C -0.63 0.73 0.72
S -3.16 1.03 -0.44
O 0.34 -1.38 -1.42
H -4.12 3.82 1.61
O 1.46 0.29 -0.41
H 0.69 -5.25 0.86
H 1.30 2.73 0.50
C -2.33 2.52 1.46
C -1.93 1.45 0.69
H 3.33 -3.76 -0.87
C -3.63 2.99 1.12
H -0.78 -0.35 0.71
H 3.30 -1.38 -1.57
H -5.17 2.41 -0.34
SMILES: C[C@H](Cc1cccs1)OC(=O)CCC(=O)O

24
C9H11ClO2S
C -0.51 -2.02 -0.92
C -1.22 -2.03 -2.26
H -0.96 -1.12 -2.79
C -0.34 -0.72 1.06
H -2.30 -2.03 -2.10
Cl -0.79 -3.42 -3.24
H 1.75 2.97 -2.65
C 2.21 2.88 -0.50
S 0.15 1.65 -1.37
C 1.60 2.26 0.63
H -0.60 -1.32 3.10
C -0.39 0.78 1.26
H 0.70 -1.06 0.99
C 1.52 2.64 -1.65
O 0.32 -2.79 -0.55
H -0.06 1.00 2.28
O -0.97 -0.97 -0.22
H 3.11 3.48 -0.46
H 1.98 2.34 1.64
C 0.47 1.56 0.32
H -2.11 -1.16 2.19
C -1.07 -1.49 2.14
H -1.44 1.10 1.18
H -1.04 -2.56 1.93
SMILES: C[C@H](Cc1cccs1)OC(=O)CCl

28
C11H13NO3
C -1.96 -0.86 -2.13
H 0.41 2.20 2.69
N -1.30 -0.78 -3.28
H -2.28 -0.17 -0.12
H 1.35 -3.12 1.86
H 0.75 1.76 -2.46
H -0.07 -2.75 -0.28
C -1.71 -0.04 -1.03
C -0.72 0.93 -1.12
C -0.35 0.16 -3.36
O 2.44 -0.92 1.20
C -0.35 1.79 0.05
C 0.82 1.21 0.83
H 1.58 3.03 1.65
C -0.03 1.02 -2.33
H 1.66 1.03 0.16
H 2.06 1.58 2.53
H -0.07 2.79 -0.29
C -0.44 -2.72 0.76
H -2.72 -1.63 -2.07
H -1.20 1.90 0.73
C 1.27 -1.05 1.42
H 0.09 -2.23 2.76
C 0.59 -2.34 1.80
H 0.18 0.22 -4.31
O 0.36 -0.08 1.31
O -1.59 -2.98 1.02
C 1.24 2.06 2.00
SMILES: C[C@H](Cc1ccncc1)OC(=O)CC=O

23
C7H12O4
O -0.03 -0.32 -0.27
H -1.41 3.09 -1.85
H 3.10 -1.11 0.69
H -1.24 0.09 -2.49
H -0.49 2.41 -3.18
H -2.25 2.28 -3.18
C 1.04 -0.49 0.68
C -0.07 0.86 -0.92
C -0.63 -0.95 2.48
C 0.53 -1.49 1.69
H 2.10 -1.93 -0.52
O -0.93 0.21 2.60
H 2.61 -0.24 -0.77
O 0.76 1.72 -0.79
O -1.32 -1.94 3.08
C -1.28 0.94 -1.81
H 0.23 -2.41 1.20
H 1.32 -1.73 2.40
H -2.15 0.77 -1.18
C -1.36 2.26 -2.55
H -2.03 -1.52 3.58
H 1.22 0.48 1.15
C 2.29 -0.97 -0.03
SMILES: CCC(=O)O[C@H](C)CC(=O)O